A relaxed molecule, calculated positions (Å). Atoms in the order of the SMILES, hydrogens last

| atom | x (Å) | y (Å) | z (Å) |
| --- | --- | --- | --- |
| C1 | 2.523 | -0.961 | 1.018 |
| C2 | 1.440 | -1.659 | 1.346 |
| C3 | 0.019 | -1.186 | 1.119 |
| C4 | -0.722 | -2.178 | 0.330 |
| C5 | -1.293 | -3.010 | -0.328 |
| C6 | -1.995 | -4.010 | -1.127 |
| N7 | -0.058 | 0.116 | 0.488 |
| C8 | 0.031 | 1.241 | 1.229 |
| C9 | 0.286 | 2.504 | 0.809 |
| S10 | 0.660 | 2.902 | -0.827 |
| C11 | -0.879 | 3.379 | -1.555 |
| O12 | 1.074 | 1.694 | -1.504 |
| O13 | 1.514 | 4.052 | -0.843 |
| H14 | 3.508 | -1.361 | 1.203 |
| H15 | 2.459 | 0.013 | 0.551 |
| H16 | 1.526 | -2.640 | 1.798 |
| H17 | -0.473 | -1.095 | 2.093 |
| H18 | -3.003 | -3.677 | -1.361 |
| H19 | -2.065 | -4.951 | -0.583 |
| H20 | -1.468 | -4.195 | -2.060 |
| H21 | 0.264 | 0.186 | -0.469 |
| H22 | -0.154 | 1.093 | 2.287 |
| H23 | 0.297 | 3.326 | 1.505 |
| H24 | -0.663 | 3.625 | -2.592 |
| H25 | -1.262 | 4.248 | -1.029 |
| H26 | -1.570 | 2.542 | -1.494 |

Bonds of each atom but hydrogen, with their lengths:
C1: C2 1.330, H14 1.079, H15 1.082
C2: C1 1.330, C3 1.515, H16 1.084
C3: C2 1.515, C4 1.468, N7 1.449, H17 1.095
C4: C3 1.468, C5 1.205
C5: C4 1.205, C6 1.460
C6: C5 1.460, H18 1.087, H19 1.089, H20 1.087
N7: C3 1.449, C8 1.350, H21 1.012
C8: N7 1.350, C9 1.355, H22 1.084
C9: C8 1.355, S10 1.725, H23 1.077
S10: C9 1.725, C11 1.768, O12 1.445, O13 1.433
C11: S10 1.768, H24 1.087, H25 1.086, H26 1.087
O12: S10 1.445
O13: S10 1.433

Double bonds: C1=C2, C8=C9, S10=O12, S10=O13
Triple bond: C4#C5

SMILES: C=C[C@H](C#CC)N/C=C\S(C)(=O)=O